# Enthalpies of isomers, calculated (isolated molecules, 298.15 K, ±0.4 kcal/mol)

## C15H18N4O3S

isomer: ΔH relative to the lowest isomer listed (kcal/mol)
CC[C@@H]1C[C@H](C(=O)Nc2cccc(Sc3nnon3)c2)CCO1: 0.0
CC[C@@H]1C[C@@H](C(=O)Nc2cccc(Sc3nnon3)c2)CCO1: 2.1

## C7H16N2O

CC[C@@H](C)C(=O)NCCN: 0.0
CCNC(=O)[C@@H](C)N(C)C: 9.8
CN(C)[C@@H](CN)CCC=O: 33.2
CN(C)C[C@@H](C=O)N(C)C: 44.8